## Enthalpies of homolysis (computed, isolated molecules, 298.15 K, machine-learned potential, ±0.5 kcal/mol)

### CN(C)CCCBr

bond: radicals formed, enthalpy of homolysis (kcal/mol)
C-Br: [CH2]CCN(C)C + bromine atom ([Br]), 72.0
C-N: methyl radical ([CH3]) + C[N]CCCBr, 77.6
C-C: [CH2]N(C)C + [CH2]CBr, 79.7
C-N: C[N]C + [CH2]CCBr, 80.2
C-C: [CH2]CN(C)C + [CH2]Br, 90.3
C-H: CN(C)[CH]CCBr + hydrogen atom ([H]), 91.9
C-H: [CH2]N(C)CCCBr + hydrogen atom ([H]), 93.2
C-H: CN(C)C[CH]CBr + hydrogen atom ([H]), 96.0
C-H: CN(C)CC[CH]Br + hydrogen atom ([H]), 99.3

### COC(=O)CCC(Br)C(C)C

C-Br: COC(=O)CC[CH]C(C)C + bromine atom ([Br]), 72.3
C-C: [CH2]C(=O)OC + [CH2]C(Br)C(C)C, 84.8
C-C: C[CH]C(Br)CCC(=O)OC + methyl radical ([CH3]), 85.2
C-C: COC(=O)CC[CH]Br + isopropyl radical (C[CH]C), 87.5
C-O: methyl radical ([CH3]) + CC(C)C(Br)CCC([O])=O, 87.9
C-C: [CH2]CC(=O)OC + CC(C)[CH]Br, 89.6
C-H: COC(=O)CCC(Br)[C](C)C + hydrogen atom ([H]), 92.9
C-C: CO[C]=O + [CH2]CC(Br)C(C)C, 94.8
C-H: COC(=O)[CH]CC(Br)C(C)C + hydrogen atom ([H]), 94.9
C-H: COC(=O)CC[C](Br)C(C)C + hydrogen atom ([H]), 96.9
C-H: COC(=O)C[CH]C(Br)C(C)C + hydrogen atom ([H]), 97.2
C-H: [CH2]OC(=O)CCC(Br)C(C)C + hydrogen atom ([H]), 99.9
C-O: methoxy radical (C[O]) + CC(C)C(Br)CC[C]=O, 100.5
C-H: [CH2]C(C)C(Br)CCC(=O)OC + hydrogen atom ([H]), 101.6